Distorted molecules: calculated positions (Å), relaxed positions (Å), forces (eV/Å, ±0.009) and work on the way back, half of force times distance (eV); atoms in the order of the SMILES, hydrogens last

**COC(=O)c1cccc(C[SiH3])c1**

C1: at (1.59, -2.47, 3.44); relaxed (1.60, -2.44, 3.46); force (0.58, 2.20, 1.86); work (0.05)
O2: at (1.25, -1.22, 2.77); relaxed (1.24, -1.25, 2.75); force (-0.53, -1.57, -0.96); work (0.04)
C3: at (0.55, -1.45, 1.62); relaxed (0.56, -1.48, 1.61); force (-0.46, -2.69, -0.80); work (0.04)
O4: at (0.26, -2.61, 1.20); relaxed (0.27, -2.58, 1.22); force (0.98, 3.51, 1.48); work (0.07)
C5: at (0.19, -0.20, 0.90); relaxed (0.20, -0.22, 0.91); force (0.44, 0.01, 0.69); work (0.01)
C6: at (0.60, 1.05, 1.40); relaxed (0.57, 1.04, 1.40); force (-0.76, -1.08, -0.62); work (0.02)
C7: at (0.15, 2.17, 0.69); relaxed (0.19, 2.17, 0.70); force (1.19, 0.28, 1.23); work (0.03)
C8: at (-0.59, 2.09, -0.44); relaxed (-0.55, 2.06, -0.47); force (-0.46, -2.07, -1.36); work (0.04)
C9: at (-0.95, 0.81, -0.99); relaxed (-0.93, 0.81, -0.97); force (1.08, 1.00, 2.80); work (0.04)
C10: at (-1.69, 0.71, -2.20); relaxed (-1.70, 0.69, -2.26); force (-1.60, -0.71, -2.81); work (0.10)
Si11: at (-0.57, 0.62, -3.74); relaxed (-0.54, 0.62, -3.73); force (0.60, -0.42, 0.75); work (0.01)
C12: at (-0.56, -0.32, -0.26); relaxed (-0.55, -0.32, -0.26); force (-0.31, -0.27, -0.76); work (0.00)
H13: at (0.72, -3.03, 3.71); relaxed (0.71, -3.00, 3.73); force (-0.66, -0.13, 0.17); work (0.00)
H14: at (2.13, -2.09, 4.36); relaxed (2.13, -2.10, 4.34); force (-0.66, -0.72, -0.96); work (0.01)
H15: at (2.22, -3.10, 2.88); relaxed (2.24, -3.08, 2.84); force (0.73, -0.39, -0.94); work (0.02)
H16: at (1.19, 1.06, 2.30); relaxed (1.14, 1.11, 2.31); force (-0.08, 0.40, -0.16); work (0.01)
H17: at (0.49, 3.13, 1.05); relaxed (0.47, 3.15, 1.06); force (-0.11, 0.44, 0.05); work (0.01)
H18: at (-0.85, 2.94, -1.02); relaxed (-0.84, 2.96, -1.01); force (-0.20, 0.73, -0.12); work (0.01)
H19: at (-2.39, 1.54, -2.38); relaxed (-2.37, 1.55, -2.38); force (0.22, -0.09, 0.21); work (0.00)
H20: at (-2.32, -0.22, -2.29); relaxed (-2.32, -0.21, -2.25); force (0.43, 0.55, 0.36); work (0.01)
H21: at (0.38, -0.55, -3.54); relaxed (0.35, -0.54, -3.60); force (-0.49, 0.48, -0.21); work (0.02)
H22: at (0.26, 1.84, -3.78); relaxed (0.27, 1.85, -3.78); force (0.02, 0.10, -0.09); work (0.00)
H23: at (-1.34, 0.49, -4.98); relaxed (-1.31, 0.51, -4.99); force (-0.11, -0.06, -0.11); work (0.00)
H24: at (-0.83, -1.32, -0.62); relaxed (-0.82, -1.31, -0.61); force (0.16, 0.49, 0.28); work (0.00)

Sum of the work: 0.54 eV. Energy above the relaxed shape: 0.50 eV

**N#CCOP(=O)(O)O**

N1: at (2.18, 1.75, 0.38); relaxed (2.18, 1.75, 0.38); force (0.01, 0.01, 0.01); work (0.00)
C2: at (1.71, 0.97, -0.33); relaxed (1.71, 0.97, -0.33); force (-0.01, -0.02, -0.02); work (0.00)
C3: at (1.01, -0.03, -1.16); relaxed (1.01, -0.03, -1.16); force (0.00, 0.01, 0.03); work (0.00)
O4: at (-0.39, 0.02, -0.92); relaxed (-0.39, 0.02, -0.92); force (0.06, 0.02, -0.03); work (0.00)
P5: at (-0.89, -0.40, 0.54); relaxed (-0.89, -0.40, 0.54); force (-0.10, -0.44, -0.05); work (0.00)
O6: at (-0.09, -1.48, 1.10); relaxed (-0.09, -1.48, 1.10); force (0.13, -0.01, 0.04); work (0.00)
O7: at (-2.42, -0.63, 0.31); relaxed (-2.42, -0.63, 0.31); force (-1.72, -5.44, -0.57); work (0.00)
O8: at (-0.97, 0.94, 1.36); relaxed (-0.97, 0.94, 1.36); force (0.00, 0.05, 0.02); work (0.00)
H9: at (1.41, -1.02, -0.92); relaxed (1.41, -1.02, -0.92); force (0.00, 0.00, 0.01); work (0.00)
H10: at (1.16, 0.19, -2.21); relaxed (1.16, 0.19, -2.21); force (0.00, 0.01, -0.02); work (0.00)
H11: at (-2.68, -1.85, 0.19); relaxed (-2.62, -1.57, 0.22); force (1.65, 5.82, 0.60); work (0.87)
H12: at (-0.10, 1.27, 1.63); relaxed (-0.10, 1.27, 1.63); force (-0.02, -0.01, -0.01); work (0.00)

Sum of the work: 0.87 eV. Energy above the relaxed shape: 1.19 eV